Calculated proton affinities (isolated molecules, 298.15 K, machine-learned potential, ±0.5 kcal/mol)

O=C(O)c1cnsn1:

ion formed	atom	proton affinity (kcal/mol)
O=C(O)c1cns[nH+]1	N	194.3
O=C(O)c1c[nH+]sn1	N	192.9
OC(=[OH+])c1cnsn1	O	191.0
O=C([OH2+])c1cnsn1	O	170.7

N#Cc1ccc(CCC(N)=O)cc1:

ion formed	atom	proton affinity (kcal/mol)
N#Cc1ccc(CCC(N)=[OH+])cc1	O	208.5
[NH+]#Cc1ccc(CCC(N)=O)cc1	N	199.7